# Calculated vibrations (gas phase, harmonic)

## CS[C@@H]1CC[C@@H](OC(F)(F)F)CN1, C7H12F3NOS

Vibrational wavenumbers, cm⁻¹: 30, 49, 62, 88, 127, 135, 183, 230, 234, 256, 298, 343, 416, 436, 451, 477, 488, 536, 631, 665, 681, 740, 759, 819, 850, 890, 902, 932, 976, 983, 1005, 1016, 1075, 1084, 1131, 1143, 1150, 1179, 1195, 1237, 1266, 1270, 1321, 1328, 1342, 1347, 1357, 1362, 1381, 1393, 1432, 1472, 1476, 1492, 1493, 1497, 1509, 3016, 3030, 3040, 3044, 3051, 3062, 3094, 3102, 3118, 3141, 3158, 3499
Zero-point energy: 520.2 kJ/mol
Entropy at 298.15 K (vibrations below 60 cm^-1 counted as 60): 482.4 J/(mol K)
Rotational constants (GHz): 2.039, 0.276, 0.262

## CNCN(C)[C@@H]1CC[C@@H]2CCNC[C@H]2C1, C12H25N3

Vibrational wavenumbers, cm⁻¹: 35, 52, 74, 112, 129, 138, 164, 190, 207, 223, 268, 286, 325, 331, 343, 365, 413, 416, 444, 466, 487, 518, 534, 601, 656, 753, 780, 796, 824, 864, 885, 898, 903, 929, 946, 964, 995, 1019, 1029, 1040, 1060, 1064, 1100, 1104, 1130, 1137, 1143, 1151, 1164, 1167, 1173, 1190, 1194, 1200, 1224, 1249, 1265, 1272, 1296, 1302, 1320, 1325, 1341, 1346, 1357, 1360, 1371, 1375, 1381, 1393, 1396, 1407, 1409, 1430, 1445, 1458, 1478, 1485, 1489, 1491, 1494, 1498, 1498, 1499, 1503, 1512, 1515, 1522, 1530, 2930, 2952, 2966, 2968, 2975, 2989, 3002, 3004, 3009, 3021, 3023, 3028, 3038, 3056, 3068, 3070, 3074, 3088, 3092, 3093, 3098, 3140, 3146, 3504, 3551
Zero-point energy: 977.9 kJ/mol
Entropy at 298.15 K (vibrations below 60 cm^-1 counted as 60): 513.6 J/(mol K)
Rotational constants (GHz): 1.366, 0.271, 0.255

## CNCN(C)[C@@H]1CC[C@H]2CCNC[C@H]2C1, C12H25N3

Vibrational wavenumbers, cm⁻¹: 48, 54, 99, 106, 141, 163, 175, 216, 229, 243, 250, 277, 299, 329, 351, 375, 384, 422, 435, 471, 501, 520, 572, 610, 678, 759, 805, 824, 829, 856, 883, 892, 910, 941, 971, 992, 1003, 1024, 1032, 1040, 1043, 1067, 1082, 1096, 1110, 1131, 1135, 1147, 1158, 1172, 1176, 1193, 1202, 1207, 1224, 1250, 1264, 1274, 1281, 1297, 1314, 1329, 1332, 1334, 1350, 1366, 1374, 1382, 1388, 1394, 1409, 1414, 1426, 1437, 1450, 1461, 1480, 1481, 1485, 1489, 1494, 1499, 1502, 1502, 1511, 1518, 1521, 1523, 1530, 2928, 2946, 2951, 2956, 2964, 2986, 2999, 3014, 3020, 3028, 3029, 3032, 3034, 3064, 3068, 3070, 3073, 3079, 3082, 3083, 3086, 3125, 3142, 3522, 3534
Zero-point energy: 979.3 kJ/mol
Entropy at 298.15 K (vibrations below 60 cm^-1 counted as 60): 506.9 J/(mol K)
Rotational constants (GHz): 1.456, 0.276, 0.258

## C[C@@H]1CN[C@@H]2NCN(C(F)(F)F)[C@@]21NN, C7H14F3N5

Vibrational wavenumbers, cm⁻¹: 58, 84, 118, 150, 177, 188, 197, 228, 236, 264, 305, 331, 349, 374, 391, 440, 459, 492, 539, 577, 596, 605, 629, 712, 719, 759, 786, 851, 891, 901, 921, 950, 968, 990, 1012, 1042, 1060, 1075, 1087, 1112, 1124, 1150, 1160, 1173, 1184, 1194, 1228, 1244, 1264, 1282, 1302, 1316, 1327, 1349, 1373, 1387, 1403, 1417, 1420, 1449, 1468, 1501, 1504, 1506, 1525, 1533, 1680, 3015, 3048, 3048, 3060, 3076, 3088, 3120, 3133, 3144, 3492, 3502, 3504, 3568, 3596
Zero-point energy: 630.9 kJ/mol
Entropy at 298.15 K (vibrations below 60 cm^-1 counted as 60): 474.7 J/(mol K)
Rotational constants (GHz): 0.933, 0.540, 0.512

## C[C@@H]1CN[C@@H]2NCN(C(F)(F)F)[C@]21NN, C7H14F3N5

Vibrational wavenumbers, cm⁻¹: 56, 85, 94, 120, 162, 192, 213, 225, 239, 262, 308, 336, 336, 367, 395, 430, 461, 500, 528, 554, 604, 628, 649, 672, 702, 718, 773, 855, 903, 928, 944, 948, 976, 986, 1016, 1022, 1043, 1071, 1114, 1124, 1139, 1142, 1164, 1185, 1213, 1221, 1229, 1243, 1271, 1291, 1308, 1318, 1327, 1363, 1377, 1395, 1414, 1422, 1427, 1442, 1500, 1505, 1519, 1526, 1529, 1545, 1661, 2941, 3033, 3044, 3065, 3074, 3082, 3111, 3130, 3141, 3470, 3510, 3546, 3546, 3579
Zero-point energy: 631.0 kJ/mol
Entropy at 298.15 K (vibrations below 60 cm^-1 counted as 60): 478.7 J/(mol K)
Rotational constants (GHz): 0.928, 0.563, 0.473